## Star of single atoms of F and Li, Li10F10, calculated

Start (Å):
Li (-0.45, 4.06, 0.04); F (-1.10, 2.61, -0.05); Li (-1.49, 1.09, -0.01); F (-2.05, -0.51, 0.09); Li (-2.55, -2.02, 0.11); F (-3.04, -3.73, -0.01); Li (-1.42, -3.28, 0.04); F (-0.11, -2.35, 0.06); Li (1.14, -1.34, -0.01); F (2.63, -0.39, 0.07); Li (3.83, 0.52, -0.02); F (5.28, 1.60, -0.09); Li (2.45, 1.86, -0.12); F (0.87, 1.84, -0.04); Li (-2.52, 1.68, 0.07); F (-4.11, 1.76, -0.07); Li (-3.83, 0.50, 0.02); F (1.33, -3.30, -0.08); Li (2.81, -4.18, -0.08); F (2.54, -2.11, -0.00)

Relaxed: Li10F10
Energy released: 27.4 eV, ±2%

Relaxed positions (Å):
Li (-0.29, 2.91, -0.92); F (-1.27, 1.86, 0.01); Li (0.17, 0.66, -0.05); F (-3.40, -0.38, 0.26); Li (-2.18, -1.55, -0.26); F (-1.99, -3.09, -1.01); Li (-0.30, -2.90, -0.91); F (-0.34, -1.12, -0.16); Li (1.39, -1.55, 0.51); F (1.77, 0.22, 0.75); Li (3.57, -0.28, 1.04); F (4.25, 0.98, 0.09); Li (2.66, 1.48, -0.35); F (1.16, 2.06, -1.12); Li (-2.94, 1.42, 0.37); F (-4.60, 1.97, 0.40); Li (-4.98, 0.33, 0.30); F (1.37, -3.24, -0.41); Li (2.93, -3.45, 0.24); F (3.20, -2.02, 1.12)